Bonds broken and formed (calculated, isolated molecules, 298.15 K, bond dissociation enthalpies in kJ/mol, from a machine-learned potential, ±3 kJ/mol)

COC(=O)C1CCC(=O)C(C(C)=O)C1 + O (water) → CC(=O)C1CC(C(=O)O)CCC1=O + CO (methanol)
Broken: C-O in COC(=O)C1CCC(=O)C(C(C)=O)C1 421.4, O-H in O (water) 496.4
Formed: C-O in CC(=O)C1CC(C(=O)O)CCC1=O 458.2, O-H in CO (methanol) 438.1
ΔH = 917.8 - 896.3 = 21.5 kJ/mol